**Electron affinities of radicals, computed (gas phase, 298.15 K, ±0.5 kcal/mol)**

radical                 anion                    electron affinity (kcal/mol)
[CH2]C(=O)NC1CCN(C)CC1  [CH2-]C(=O)NC1CCN(C)CC1  36.7
CC(=O)[N]C1CCN(C)CC1    CC(=O)[N-]C1CCN(C)CC1    63.4